**Computed enthalpies of homolysis (gas phase, 298.15 K, some bonds left out, ±0.02 eV)**

CS(=O)(=O)C1CN(Br)CCO1:

| bond | radicals formed | enthalpy of homolysis (eV) |
| --- | --- | --- |
| C-S | methyl radical ([CH3]) + O=[S](=O)C1CN(Br)CCO1 | 3.001 |
| C-S | C[S](=O)=O + BrN1C[CH]OCC1 | 2.849 |
| Br-N | CS(=O)(=O)C1C[N]CCO1 + bromine atom ([Br]) | 2.033 |
| C-H | [CH2]S(=O)(=O)C1CN(Br)CCO1 + hydrogen atom ([H]) | 4.522 |
| C-H | CS(=O)(=O)[C]1CN(Br)CCO1 + hydrogen atom ([H]) | 4.110 |
| C-H | CS(=O)(=O)C1CN(Br)C[CH]O1 + hydrogen atom ([H]) | 4.223 |

CC(O)(c1ccc[nH]1)c1c(Br)ncnc1CC=NO:

| bond | radicals formed | enthalpy of homolysis (eV) |
| --- | --- | --- |
| C-C | methyl radical ([CH3]) + ON=CCc1ncnc(Br)c1[C](O)c1ccc[nH]1 | 2.809 |
| C-O | C[C](c1ccc[nH]1)c1c(Br)ncnc1CC=NO + hydroxyl radical ([OH]) | 3.183 |
| C-C | C[C](O)c1c(Br)ncnc1CC=NO + [c]1ccc[nH]1 | 4.057 |
| C-C | C[C](O)c1ccc[nH]1 + ON=CCc1[c]c(Br)ncn1 | 3.651 |
| C-Br | CC(O)(c1ccc[nH]1)c1[c]ncnc1CC=NO + bromine atom ([Br]) | 3.041 |
| C-C | CC(O)(c1ccc[nH]1)c1[c]ncnc1Br + [CH2]C=NO | 3.480 |
| C-C | [CH2]c1ncnc(Br)c1C(C)(O)c1ccc[nH]1 + [CH]=NO | 3.853 |
| N-O | CC(O)(c1ccc[nH]1)c1c(Br)ncnc1CC=[N] + hydroxyl radical ([OH]) | 2.647 |
| C-H | [CH2]C(O)(c1ccc[nH]1)c1c(Br)ncnc1CC=NO + hydrogen atom ([H]) | 4.412 |
| O-H | CC([O])(c1ccc[nH]1)c1c(Br)ncnc1CC=NO + hydrogen atom ([H]) | 4.375 |
| C-H | CC(O)(c1[c]cc[nH]1)c1c(Br)ncnc1CC=NO + hydrogen atom ([H]) | 5.161 |
| C-H | CC(O)(c1c[c]c[nH]1)c1c(Br)ncnc1CC=NO + hydrogen atom ([H]) | 5.175 |
| C-H | CC(O)(c1cc[c][nH]1)c1c(Br)ncnc1CC=NO + hydrogen atom ([H]) | 5.179 |
| N-H | CC(O)(C1=CC=C[N]1)c1c(Br)ncnc1CC=NO + hydrogen atom ([H]) | 4.094 |
| C-H | CC(O)(c1ccc[nH]1)c1c(Br)n[c]nc1CC=NO + hydrogen atom ([H]) | 4.743 |
| C-H | CC(O)(c1ccc[nH]1)c1c(Br)ncnc1[CH]C=NO + hydrogen atom ([H]) | 3.589 |
| C-H | CC(O)(c1ccc[nH]1)c1c(Br)ncnc1C[C]=NO + hydrogen atom ([H]) | 4.539 |
| O-H | CC(O)(c1ccc[nH]1)c1c(Br)ncnc1CC=N[O] + hydrogen atom ([H]) | 3.730 |

C#CC(N)(C#N)CF:

| bond | radicals formed | enthalpy of homolysis (eV) |
| --- | --- | --- |
| C-C | [C]#C + N#C[C](N)CF | 4.440 |
| C-N | C#C[C](C#N)CF + amino radical ([NH2]) | 3.040 |
| C-C | C#C[C](N)CF + [C]#N | 4.101 |
| C-C | C#C[C](N)C#N + [CH2]F | 2.846 |
| C-F | C#CC([CH2])(N)C#N + fluorine atom ([F]) | 4.934 |
| C-H | [C]#CC(N)(C#N)CF + hydrogen atom ([H]) | 5.823 |
| N-H | C#CC([NH])(C#N)CF + hydrogen atom ([H]) | 4.557 |
| C-H | C#CC(N)(C#N)[CH]F + hydrogen atom ([H]) | 4.474 |

COC(=O)BCS(C)(=O)=O:

| bond | radicals formed | enthalpy of homolysis (eV) |
| --- | --- | --- |
| C-O | methoxy radical (C[O]) + CS(=O)(=O)CB[C]=O | 3.010 |
| C-B | CO[C]=O + [BH]CS(C)(=O)=O | 4.354 |
| C-B | [BH]C(=O)OC + [CH2]S(C)(=O)=O | 4.554 |
| C-S | [CH2]BC(=O)OC + C[S](=O)=O | 2.759 |
| C-S | COC(=O)BC[S](=O)=O + methyl radical ([CH3]) | 3.156 |
| C-H | [CH2]OC(=O)BCS(C)(=O)=O + hydrogen atom ([H]) | 4.330 |
| B-H | COC(=O)[B]CS(C)(=O)=O + hydrogen atom ([H]) | 4.469 |
| C-H | COC(=O)B[CH]S(C)(=O)=O + hydrogen atom ([H]) | 4.128 |
| C-H | [CH2]S(=O)(=O)CBC(=O)OC + hydrogen atom ([H]) | 4.537 |

COC1C(F)CC1C#N:

| bond | radicals formed | enthalpy of homolysis (eV) |
| --- | --- | --- |
| C-O | methyl radical ([CH3]) + N#CC1CC(F)C1[O] | 3.680 |
| C-O | methoxy radical (C[O]) + N#CC1[CH]C(F)C1 | 3.967 |
| C-F | COC1[CH]CC1C#N + fluorine atom ([F]) | 5.024 |
| C-C | COC1[CH]CC1F + [C]#N | 5.294 |
| C-H | [CH2]OC1C(F)CC1C#N + hydrogen atom ([H]) | 4.247 |
| C-H | CO[C]1C(F)CC1C#N + hydrogen atom ([H]) | 4.219 |
| C-H | COC1[C](F)CC1C#N + hydrogen atom ([H]) | 4.409 |
| C-H | COC1C(F)[CH]C1C#N + hydrogen atom ([H]) | 4.527 |
| C-H | COC1[C](C#N)CC1F + hydrogen atom ([H]) | 4.106 |

CCC(CCO)CCC(F)(F)F:

| bond | radicals formed | enthalpy of homolysis (eV) |
| --- | --- | --- |
| C-C | methyl radical ([CH3]) + [CH2]C(CCO)CCC(F)(F)F | 3.819 |
| C-C | ethyl radical ([CH2]C) + OCC[CH]CCC(F)(F)F | 3.738 |
| C-C | CC[CH]CCC(F)(F)F + [CH2]CO | 3.765 |
| C-C | [CH2]C(CC)CCC(F)(F)F + [CH2]O | 3.699 |
| C-O | [CH2]CC(CC)CCC(F)(F)F + hydroxyl radical ([OH]) | 4.070 |
| C-C | CC[CH]CCO + [CH2]CC(F)(F)F | 3.791 |
| C-C | [CH2]C(CC)CCO + [CH2]C(F)(F)F | 4.004 |
| C-C | [CH2]CC(CC)CCO + F[C](F)F | 4.403 |
| C-F | CCC(CCO)CC[C](F)F + fluorine atom ([F]) | 5.549 |
| C-H | [CH2]CC(CCO)CCC(F)(F)F + hydrogen atom ([H]) | 4.371 |
| C-H | C[CH]C(CCO)CCC(F)(F)F + hydrogen atom ([H]) | 4.238 |
| C-H | CC[C](CCO)CCC(F)(F)F + hydrogen atom ([H]) | 4.154 |
| C-H | CCC([CH]CO)CCC(F)(F)F + hydrogen atom ([H]) | 4.274 |
| C-H | CCC(C[CH]O)CCC(F)(F)F + hydrogen atom ([H]) | 4.100 |
| O-H | CCC(CC[O])CCC(F)(F)F + hydrogen atom ([H]) | 4.553 |
| C-H | CCC([CH]CC(F)(F)F)CCO + hydrogen atom ([H]) | 4.223 |
| C-H | CCC(C[CH]C(F)(F)F)CCO + hydrogen atom ([H]) | 4.388 |

C=CC(S)SC=CCC#N:

| bond | radicals formed | enthalpy of homolysis (eV) |
| --- | --- | --- |
| C-C | vinyl radical ([CH]=C) + N#CCC=CS[CH]S | 3.933 |
| C-S | C=C[CH]SC=CCC#N + sulfanyl radical ([SH]) | 2.473 |
| C-S | C=C[CH]S + N#CCC=C[S] | 2.139 |
| C-S | C=CC([S])S + [CH]=CCC#N | 3.703 |
| C-C | [CH2]C=CSC(S)C=C + [C]#N | 4.478 |
| C-H | [CH]=CC(S)SC=CCC#N + hydrogen atom ([H]) | 4.850 |
| C-H | C=[C]C(S)SC=CCC#N + hydrogen atom ([H]) | 4.719 |
| C-H | C=C[C](S)SC=CCC#N + hydrogen atom ([H]) | 3.432 |
| S-H | C=CC([S])SC=CCC#N + hydrogen atom ([H]) | 3.726 |
| C-H | C=CC(S)S[C]=CCC#N + hydrogen atom ([H]) | 4.535 |
| C-H | C=CC(S)SC=[C]CC#N + hydrogen atom ([H]) | 4.783 |
| C-H | C=CC(S)SC=C[CH]C#N + hydrogen atom ([H]) | 3.405 |

N#Cc1ccc(CC(O)=CB(O)O)cc1:

| bond | radicals formed | enthalpy of homolysis (eV) |
| --- | --- | --- |
| C-C | [C]#N + OB(O)C=C(O)Cc1cc[c]cc1 | 5.829 |
| C-C | N#Cc1cc[c]cc1 + [CH2]C(O)=CB(O)O | 3.979 |
| C-C | [CH2]c1ccc(C#N)cc1 + O[C]=CB(O)O | 3.875 |
| C-O | N#Cc1ccc(C[C]=CB(O)O)cc1 + hydroxyl radical ([OH]) | 4.972 |
| C-B | [CH]=C(O)Cc1ccc(C#N)cc1 + O[B]O | 5.423 |
| B-O | N#Cc1ccc(CC(O)=C[B]O)cc1 + hydroxyl radical ([OH]) | 6.486 |
| C-H | N#Cc1[c]cc(CC(O)=CB(O)O)cc1 + hydrogen atom ([H]) | 4.961 |
| C-H | N#Cc1c[c]c(CC(O)=CB(O)O)cc1 + hydrogen atom ([H]) | 4.912 |
| C-H | N#Cc1ccc([CH]C(O)=CB(O)O)cc1 + hydrogen atom ([H]) | 3.494 |
| O-H | N#Cc1ccc(CC([O])=CB(O)O)cc1 + hydrogen atom ([H]) | 3.737 |
| C-H | N#Cc1ccc(CC(O)=[C]B(O)O)cc1 + hydrogen atom ([H]) | 4.851 |
| O-H | N#Cc1ccc(CC(O)=CB([O])O)cc1 + hydrogen atom ([H]) | 5.054 |